## Tautomers (computed, isolated molecules, 298.15 K, ±0.5 kcal/mol)

tautomer A	tautomer B	ΔH (A to B) (kcal/mol)	ΔG (A to B) (kcal/mol)	B at equilibrium (%)
CC(=O)OCNC(=O)OCCN	CC(=O)OCN=C(O)OCCN	19.4	20.7	<1
CC(=O)OCNC(=O)OCCN	C=C(O)OCNC(=O)OCCN	26.7	28.3	<1
CC(=O)OCNC(=O)OCCN	C=C(O)OCN=C(O)OCCN	47.2	48.6	<1